Computed bond dissociation enthalpy by substituent (gas phase, 298.15 K, ±2 kJ/mol)

{"substituent": "dimethylamino", "molecule": "CN(C)c1cccc2ccc(C(C)(C)C)cc12", "product": "CN(C)c1c[c]cc2ccc(C(C)(C)C)cc12 + [H]", "bond_dissociation_enthalpy_kj_per_mol": 469}
{"substituent": "methoxy", "molecule": "COc1cccc2ccc(C(C)(C)C)cc12", "product": "COc1c[c]cc2ccc(C(C)(C)C)cc12 + [H]", "bond_dissociation_enthalpy_kj_per_mol": 471}
{"substituent": "cyclopropyl", "molecule": "CC(C)(C)c1ccc2cccc(C3CC3)c2c1", "product": "CC(C)(C)c1ccc2c[c]cc(C3CC3)c2c1 + [H]", "bond_dissociation_enthalpy_kj_per_mol": 471}
{"substituent": "methyl", "molecule": "Cc1cccc2ccc(C(C)(C)C)cc12", "product": "Cc1c[c]cc2ccc(C(C)(C)C)cc12 + [H]", "bond_dissociation_enthalpy_kj_per_mol": 471}
{"substituent": "vinyl", "molecule": "C=Cc1cccc2ccc(C(C)(C)C)cc12", "product": "C=Cc1c[c]cc2ccc(C(C)(C)C)cc12 + [H]", "bond_dissociation_enthalpy_kj_per_mol": 471}
{"substituent": "acetamido", "molecule": "CC(=O)Nc1cccc2ccc(C(C)(C)C)cc12", "product": "CC(=O)Nc1c[c]cc2ccc(C(C)(C)C)cc12 + [H]", "bond_dissociation_enthalpy_kj_per_mol": 472}
{"substituent": "hydroxy", "molecule": "CC(C)(C)c1ccc2cccc(O)c2c1", "product": "CC(C)(C)c1ccc2c[c]cc(O)c2c1 + [H]", "bond_dissociation_enthalpy_kj_per_mol": 472}
{"substituent": "hydroxymethyl", "molecule": "CC(C)(C)c1ccc2cccc(CO)c2c1", "product": "CC(C)(C)c1ccc2c[c]cc(CO)c2c1 + [H]", "bond_dissociation_enthalpy_kj_per_mol": 472}
{"substituent": "bromo", "molecule": "CC(C)(C)c1ccc2cccc(Br)c2c1", "product": "CC(C)(C)c1ccc2c[c]cc(Br)c2c1 + [H]", "bond_dissociation_enthalpy_kj_per_mol": 473}
{"substituent": "ethynyl", "molecule": "C#Cc1cccc2ccc(C(C)(C)C)cc12", "product": "C#Cc1c[c]cc2ccc(C(C)(C)C)cc12 + [H]", "bond_dissociation_enthalpy_kj_per_mol": 473}
{"substituent": "acetoxy", "molecule": "CC(=O)Oc1cccc2ccc(C(C)(C)C)cc12", "product": "CC(=O)Oc1c[c]cc2ccc(C(C)(C)C)cc12 + [H]", "bond_dissociation_enthalpy_kj_per_mol": 473}
{"substituent": "cyano", "molecule": "CC(C)(C)c1ccc2cccc(C#N)c2c1", "product": "CC(C)(C)c1ccc2c[c]cc(C#N)c2c1 + [H]", "bond_dissociation_enthalpy_kj_per_mol": 475}

{"substituent": "isopropyl", "molecule": "CC(C)COCOCS(C)(=O)=O", "product": "[CH2]OCC(C)C + CS(=O)(=O)C[O]", "bond_dissociation_enthalpy_kj_per_mol": 381}
{"substituent": "cyclopropyl", "molecule": "CS(=O)(=O)COCOCC1CC1", "product": "CS(=O)(=O)C[O] + [CH2]OCC1CC1", "bond_dissociation_enthalpy_kj_per_mol": 382}
{"substituent": "H", "molecule": "COCOCS(C)(=O)=O", "product": "[CH2]OC + CS(=O)(=O)C[O]", "bond_dissociation_enthalpy_kj_per_mol": 383}
{"substituent": "dihydroxyboryl", "molecule": "CS(=O)(=O)COCOCB(O)O", "product": "CS(=O)(=O)C[O] + [CH2]OCB(O)O", "bond_dissociation_enthalpy_kj_per_mol": 383}
{"substituent": "fluoro", "molecule": "CS(=O)(=O)COCOCF", "product": "CS(=O)(=O)C[O] + [CH2]OCF", "bond_dissociation_enthalpy_kj_per_mol": 384}
{"substituent": "vinyl", "molecule": "C=CCOCOCS(C)(=O)=O", "product": "[CH2]OCC=C + CS(=O)(=O)C[O]", "bond_dissociation_enthalpy_kj_per_mol": 384}
{"substituent": "methoxy", "molecule": "COCOCOCS(C)(=O)=O", "product": "[CH2]OCOC + CS(=O)(=O)C[O]", "bond_dissociation_enthalpy_kj_per_mol": 385}